Bond dissociation enthalpy by substituent, computed (gas phase, 298.15 K, machine-learned potential, ±2 kJ/mol)

{"substituent": "phenyl", "molecule": "CC(C)(C)c1cc(-c2ccccc2)on1", "product": "CC(C)(C)c1[c]c(-c2ccccc2)on1 + [H]", "bond_dissociation_enthalpy_kj_per_mol": 502.9}
{"substituent": "aminomethyl", "molecule": "CC(C)(C)c1cc(CN)on1", "product": "CC(C)(C)c1[c]c(CN)on1 + [H]", "bond_dissociation_enthalpy_kj_per_mol": 504.1}
{"substituent": "dimethylamino", "molecule": "CN(C)c1cc(C(C)(C)C)no1", "product": "CN(C)c1[c]c(C(C)(C)C)no1 + [H]", "bond_dissociation_enthalpy_kj_per_mol": 504.6}
{"substituent": "H", "molecule": "CC(C)(C)c1ccon1", "product": "CC(C)(C)c1[c]con1 + [H]", "bond_dissociation_enthalpy_kj_per_mol": 505.5}
{"substituent": "hydroxymethyl", "molecule": "CC(C)(C)c1cc(CO)on1", "product": "CC(C)(C)c1[c]c(CO)on1 + [H]", "bond_dissociation_enthalpy_kj_per_mol": 506.4}
{"substituent": "methoxy", "molecule": "COc1cc(C(C)(C)C)no1", "product": "COc1[c]c(C(C)(C)C)no1 + [H]", "bond_dissociation_enthalpy_kj_per_mol": 506.4}
{"substituent": "ethynyl", "molecule": "C#Cc1cc(C(C)(C)C)no1", "product": "C#Cc1[c]c(C(C)(C)C)no1 + [H]", "bond_dissociation_enthalpy_kj_per_mol": 506.8}
{"substituent": "formyl", "molecule": "CC(C)(C)c1cc(C=O)on1", "product": "CC(C)(C)c1[c]c(C=O)on1 + [H]", "bond_dissociation_enthalpy_kj_per_mol": 509.1}
{"substituent": "cyano", "molecule": "CC(C)(C)c1cc(C#N)on1", "product": "CC(C)(C)c1[c]c(C#N)on1 + [H]", "bond_dissociation_enthalpy_kj_per_mol": 509.1}
{"substituent": "hydroxy", "molecule": "CC(C)(C)c1cc(O)on1", "product": "CC(C)(C)c1[c]c(O)on1 + [H]", "bond_dissociation_enthalpy_kj_per_mol": 510.7}
{"substituent": "nitro", "molecule": "CC(C)(C)c1cc([N+](=O)[O-])on1", "product": "CC(C)(C)c1[c]c([N+](=O)[O-])on1 + [H]", "bond_dissociation_enthalpy_kj_per_mol": 511.8}
{"substituent": "methylsulfinyl", "molecule": "CS(=O)c1cc(C(C)(C)C)no1", "product": "CS(=O)c1[c]c(C(C)(C)C)no1 + [H]", "bond_dissociation_enthalpy_kj_per_mol": 512.3}

{"substituent": "tert-butyl", "molecule": "CC(C)(C)CC(C)(C)Br", "product": "C[C](Br)CC(C)(C)C + [CH3]", "bond_dissociation_enthalpy_kj_per_mol": 347.4}
{"substituent": "hydroxymethyl", "molecule": "CC(C)(Br)CCO", "product": "[CH3] + C[C](Br)CCO", "bond_dissociation_enthalpy_kj_per_mol": 364.2}
{"substituent": "aminomethyl", "molecule": "CC(C)(Br)CCN", "product": "[CH3] + C[C](Br)CCN", "bond_dissociation_enthalpy_kj_per_mol": 364.2}
{"substituent": "benzyl", "molecule": "CC(C)(Br)CCc1ccccc1", "product": "[CH3] + C[C](Br)CCc1ccccc1", "bond_dissociation_enthalpy_kj_per_mol": 364.3}
{"substituent": "carbamoyl", "molecule": "CC(C)(Br)CC(N)=O", "product": "[CH3] + C[C](Br)CC(N)=O", "bond_dissociation_enthalpy_kj_per_mol": 367.4}
{"substituent": "nitro", "molecule": "CC(C)(Br)C[N+](=O)[O-]", "product": "[CH3] + C[C](Br)C[N+](=O)[O-]", "bond_dissociation_enthalpy_kj_per_mol": 367.8}
{"substituent": "acetoxy", "molecule": "CC(=O)OCC(C)(C)Br", "product": "C[C](Br)COC(C)=O + [CH3]", "bond_dissociation_enthalpy_kj_per_mol": 370.4}
{"substituent": "methoxycarbonyl", "molecule": "COC(=O)CC(C)(C)Br", "product": "COC(=O)C[C](C)Br + [CH3]", "bond_dissociation_enthalpy_kj_per_mol": 370.9}
{"substituent": "carboxy", "molecule": "CC(C)(Br)CC(=O)O", "product": "[CH3] + C[C](Br)CC(=O)O", "bond_dissociation_enthalpy_kj_per_mol": 372.4}
{"substituent": "methoxy", "molecule": "COCC(C)(C)Br", "product": "COC[C](C)Br + [CH3]", "bond_dissociation_enthalpy_kj_per_mol": 374.5}
{"substituent": "fluoro", "molecule": "CC(C)(Br)CF", "product": "[CH3] + C[C](Br)CF", "bond_dissociation_enthalpy_kj_per_mol": 375.8}
{"substituent": "hydroxy", "molecule": "CC(C)(Br)CO", "product": "[CH3] + C[C](Br)CO", "bond_dissociation_enthalpy_kj_per_mol": 377.7}

{"substituent": "methylthio", "molecule": "CSc1ccc2cccc(-c3ccccc3)c2c1", "product": "CSc1[c]c2c(-c3ccccc3)cccc2cc1 + [H]", "bond_dissociation_enthalpy_kj_per_mol": 466.4}
{"substituent": "ethyl", "molecule": "CCc1ccc2cccc(-c3ccccc3)c2c1", "product": "CCc1[c]c2c(-c3ccccc3)cccc2cc1 + [H]", "bond_dissociation_enthalpy_kj_per_mol": 468.3}
{"substituent": "aminomethyl", "molecule": "NCc1ccc2cccc(-c3ccccc3)c2c1", "product": "NCc1[c]c2c(-c3ccccc3)cccc2cc1 + [H]", "bond_dissociation_enthalpy_kj_per_mol": 468.5}
{"substituent": "H", "molecule": "1-phenylnaphthalene (c1ccc(-c2cccc3ccccc23)cc1)", "product": "[c]1cccc2cccc(-c3ccccc3)c12 + [H]", "bond_dissociation_enthalpy_kj_per_mol": 468.7}
{"substituent": "mercapto", "molecule": "Sc1ccc2cccc(-c3ccccc3)c2c1", "product": "Sc1[c]c2c(-c3ccccc3)cccc2cc1 + [H]", "bond_dissociation_enthalpy_kj_per_mol": 469.2}
{"substituent": "methoxy", "molecule": "COc1ccc2cccc(-c3ccccc3)c2c1", "product": "COc1[c]c2c(-c3ccccc3)cccc2cc1 + [H]", "bond_dissociation_enthalpy_kj_per_mol": 469.7}
{"substituent": "formyl", "molecule": "O=Cc1ccc2cccc(-c3ccccc3)c2c1", "product": "O=Cc1[c]c2c(-c3ccccc3)cccc2cc1 + [H]", "bond_dissociation_enthalpy_kj_per_mol": 471.8}
{"substituent": "amino", "molecule": "Nc1ccc2cccc(-c3ccccc3)c2c1", "product": "Nc1[c]c2c(-c3ccccc3)cccc2cc1 + [H]", "bond_dissociation_enthalpy_kj_per_mol": 472.0}
{"substituent": "ethynyl", "molecule": "C#Cc1ccc2cccc(-c3ccccc3)c2c1", "product": "C#Cc1[c]c2c(-c3ccccc3)cccc2cc1 + [H]", "bond_dissociation_enthalpy_kj_per_mol": 473.9}
{"substituent": "cyano", "molecule": "N#Cc1ccc2cccc(-c3ccccc3)c2c1", "product": "N#Cc1[c]c2c(-c3ccccc3)cccc2cc1 + [H]", "bond_dissociation_enthalpy_kj_per_mol": 475.7}
{"substituent": "fluoro", "molecule": "Fc1ccc2cccc(-c3ccccc3)c2c1", "product": "Fc1[c]c2c(-c3ccccc3)cccc2cc1 + [H]", "bond_dissociation_enthalpy_kj_per_mol": 480.1}
{"substituent": "chloro", "molecule": "Clc1ccc2cccc(-c3ccccc3)c2c1", "product": "Clc1[c]c2c(-c3ccccc3)cccc2cc1 + [H]", "bond_dissociation_enthalpy_kj_per_mol": 481.3}